Geometry and vibrations (computed, gas phase, Å, at the energy minimum)

**NC/C=C/C=N\c1ccco1, C8H10N2O**

21
C8H10N2O
N -2.80 -0.82 -1.66
C -3.34 -0.25 -0.44
C -2.37 0.26 0.58
C -1.03 0.22 0.47
C -0.20 0.76 1.54
N 1.08 0.82 1.65
C 1.99 0.38 0.74
C 3.35 0.44 0.84
C 3.88 -0.15 -0.35
C 2.81 -0.52 -1.09
O 1.65 -0.21 -0.46
H -2.24 -0.14 -2.15
H -2.20 -1.61 -1.45
H -3.98 -1.00 0.03
H -4.01 0.57 -0.72
H -2.80 0.70 1.47
H -0.56 -0.20 -0.40
H -0.75 1.17 2.38
H 3.89 0.85 1.68
H 4.91 -0.28 -0.61
H 2.71 -1.00 -2.05

Frequencies (harmonic, cm-1): 36, 59, 79, 145, 189, 198, 256, 315, 320, 345, 498, 601, 606, 633, 685, 726, 740, 775, 829, 870, 885, 894, 926, 931, 950, 956, 1013, 1028, 1105, 1128, 1167, 1182, 1183, 1224, 1256, 1275, 1324, 1388, 1391, 1417, 1441, 1478, 1526, 1608, 1650, 1668, 1686, 3030, 3063, 3106, 3129, 3236, 3263, 3277, 3289, 3504, 3590
Zero-point energy: 107.3 kcal/mol
Entropy at 298.15 K (vibrations below 60 cm^-1 counted as 60): 426.4 J/(mol K)
Rotational constants (GHz): 2.473, 0.545, 0.449

**NC/C=C\C=N/c1ccco1, C8H10N2O**

21
C8H10N2O
N -2.64 -0.08 -3.35
C -2.31 0.65 -2.12
C -0.83 0.61 -1.92
C -0.16 0.27 -0.80
C -0.80 -0.16 0.43
N -0.28 -0.45 1.58
C 1.04 -0.37 1.91
C 1.61 -0.74 3.09
C 3.01 -0.46 2.99
C 3.19 0.07 1.75
O 2.01 0.14 1.07
H -2.45 -1.06 -3.22
H -3.62 0.01 -3.56
H -2.60 1.69 -2.28
H -2.85 0.30 -1.24
H -0.26 0.89 -2.79
H 0.92 0.31 -0.82
H -1.87 -0.29 0.40
H 1.08 -1.16 3.93
H 3.77 -0.62 3.72
H 4.05 0.44 1.23

Frequencies (harmonic, cm-1): 29, 37, 54, 116, 193, 215, 251, 299, 321, 428, 506, 547, 606, 657, 685, 720, 744, 784, 829, 847, 885, 894, 917, 932, 938, 1010, 1021, 1030, 1088, 1107, 1155, 1180, 1184, 1221, 1256, 1271, 1322, 1385, 1417, 1428, 1463, 1512, 1523, 1602, 1637, 1660, 1678, 3028, 3062, 3144, 3162, 3237, 3262, 3277, 3289, 3506, 3595
Zero-point energy: 107.4 kcal/mol
Entropy at 298.15 K (vibrations below 60 cm^-1 counted as 60): 428.3 J/(mol K)
Rotational constants (GHz): 4.206, 0.431, 0.399

**NC/C=C\C=N\c1ccco1, C8H10N2O**

21
C8H10N2O
N -1.69 3.56 -1.12
C -0.88 2.92 -0.07
C 0.48 2.64 -0.62
C 1.12 1.45 -0.63
C 0.59 0.20 -0.12
N 1.32 -0.86 -0.19
C 0.82 -2.05 0.28
C 1.40 -3.28 0.29
C 0.46 -4.17 0.88
C -0.63 -3.42 1.18
O -0.44 -2.12 0.82
H -2.58 3.85 -0.75
H -1.88 2.90 -1.86
H -0.79 3.64 0.74
H -1.34 2.02 0.35
H 0.97 3.49 -1.06
H 2.11 1.39 -1.06
H -0.41 0.18 0.30
H 2.39 -3.49 -0.08
H 0.57 -5.22 1.07
H -1.58 -3.64 1.63

Frequencies (harmonic, cm-1): 38, 48, 89, 103, 170, 227, 253, 299, 346, 380, 460, 515, 605, 630, 681, 741, 760, 792, 825, 847, 881, 894, 914, 943, 978, 1018, 1023, 1028, 1089, 1106, 1164, 1182, 1190, 1240, 1257, 1270, 1317, 1364, 1406, 1419, 1448, 1513, 1533, 1615, 1626, 1659, 1690, 3023, 3061, 3115, 3165, 3188, 3263, 3278, 3291, 3507, 3596
Zero-point energy: 107.3 kcal/mol
Entropy at 298.15 K (vibrations below 60 cm^-1 counted as 60): 428.7 J/(mol K)
Rotational constants (GHz): 3.245, 0.429, 0.387

**NC/N=C\C=C\C1CC1, C7H12N2**

21
C7H12N2
N 3.30 -1.09 -2.38
C 2.15 -0.77 -1.56
N 0.88 -1.20 -2.15
C -0.19 -1.00 -1.49
C -0.34 -0.39 -0.17
C -1.55 -0.25 0.39
C -1.85 0.39 1.68
C -1.91 1.90 1.76
C -0.82 1.15 2.45
H 3.18 -0.67 -3.29
H 3.33 -2.09 -2.53
H 2.14 0.31 -1.41
H 2.29 -1.24 -0.58
H -1.12 -1.33 -1.96
H 0.54 -0.04 0.35
H -2.41 -0.63 -0.16
H -2.60 -0.13 2.27
H -2.70 2.34 2.36
H -1.66 2.43 0.86
H -0.85 1.08 3.53
H 0.18 1.22 2.04

Frequencies (harmonic, cm-1): 30, 52, 91, 126, 134, 230, 279, 318, 371, 393, 515, 566, 660, 782, 813, 833, 849, 875, 899, 922, 960, 987, 1001, 1026, 1051, 1082, 1109, 1134, 1153, 1180, 1205, 1220, 1230, 1292, 1336, 1388, 1406, 1410, 1418, 1474, 1489, 1516, 1659, 1677, 1694, 3021, 3070, 3093, 3131, 3148, 3157, 3167, 3193, 3238, 3251, 3503, 3583
Zero-point energy: 114.9 kcal/mol
Entropy at 298.15 K (vibrations below 60 cm^-1 counted as 60): 414.8 J/(mol K)
Rotational constants (GHz): 4.281, 0.607, 0.556

**NC/N=C/C=C\[C@H]1CO1, C6H10N2O**

19
C6H10N2O
N 3.38 -1.33 1.54
C 2.28 -0.45 1.86
N 0.98 -1.00 1.49
C 0.26 -0.30 0.70
C -1.05 -0.78 0.27
C -1.87 -0.13 -0.57
C -1.62 1.16 -1.22
C -2.18 1.43 -2.55
O -2.78 1.99 -1.39
H 3.39 -1.51 0.55
H 3.24 -2.22 2.00
H 2.26 -0.28 2.94
H 2.45 0.52 1.37
H 0.61 0.67 0.34
H -1.34 -1.73 0.68
H -2.83 -0.58 -0.81
H -0.73 1.71 -0.94
H -1.68 2.14 -3.20
H -2.76 0.66 -3.04

Frequencies (harmonic, cm-1): 40, 61, 105, 122, 179, 245, 294, 317, 342, 469, 498, 553, 655, 793, 849, 851, 882, 927, 952, 978, 1010, 1044, 1054, 1097, 1142, 1159, 1168, 1195, 1239, 1266, 1283, 1346, 1388, 1392, 1407, 1465, 1504, 1527, 1661, 1674, 1706, 3000, 3029, 3090, 3110, 3164, 3171, 3194, 3207, 3506, 3590
Zero-point energy: 99.9 kcal/mol
Entropy at 298.15 K (vibrations below 60 cm^-1 counted as 60): 408.6 J/(mol K)
Rotational constants (GHz): 5.265, 0.540, 0.519

**NC/N=C\C=C/c1ccc(F)cc1, C10H11FN2**

24
C10H11FN2
N 1.03 -1.67 4.52
C 1.13 -0.86 3.34
N 0.62 -1.53 2.14
C 0.59 -0.87 1.04
C 1.07 0.49 0.82
C 0.80 1.24 -0.27
C -0.14 0.92 -1.35
C -1.36 0.27 -1.13
C -2.22 -0.02 -2.17
C -1.85 0.35 -3.46
F -2.69 0.08 -4.47
C -0.67 1.01 -3.72
C 0.18 1.30 -2.66
H 0.06 -1.94 4.67
H 1.54 -2.54 4.38
H 0.58 0.06 3.51
H 2.18 -0.60 3.19
H 0.20 -1.40 0.17
H 1.75 0.91 1.55
H 1.32 2.19 -0.37
H -1.65 0.02 -0.12
H -3.17 -0.51 -2.01
H -0.43 1.29 -4.74
H 1.11 1.82 -2.85

Frequencies (harmonic, cm-1): 26, 42, 64, 101, 132, 182, 212, 279, 306, 361, 383, 417, 425, 442, 501, 561, 590, 643, 700, 729, 771, 783, 834, 850, 864, 873, 898, 964, 973, 981, 988, 1004, 1034, 1094, 1116, 1162, 1179, 1214, 1220, 1256, 1270, 1320, 1333, 1382, 1390, 1406, 1434, 1454, 1486, 1550, 1627, 1643, 1658, 1677, 1677, 3021, 3070, 3120, 3150, 3184, 3187, 3198, 3218, 3219, 3506, 3587
Zero-point energy: 121.4 kcal/mol
Entropy at 298.15 K (vibrations below 60 cm^-1 counted as 60): 459.8 J/(mol K)
Rotational constants (GHz): 2.392, 0.289, 0.264